A distorted molecule, computed positions (Å) and forces (eV/Å, ±0.009). Atoms in the order of the SMILES, hydrogens last

**O=C(O)C/C(=C\CF)C1CC1**

Energy above the relaxed shape: 0.51 eV

atom x y z Fx Fy Fz
O1 -0.58 2.68 -1.54 -0.61 1.93 0.79
C2 -0.16 1.61 -1.75 1.12 -1.91 -0.32
O3 -0.52 0.88 -2.81 -1.14 -0.17 -1.44
C4 0.84 0.79 -0.93 -0.79 0.94 0.58
C5 0.05 -0.05 0.06 -0.60 -2.46 0.04
C6 -0.32 -1.36 -0.17 2.26 3.16 -2.32
C7 0.02 -2.04 -1.48 -3.21 -2.07 1.66
F8 0.51 -3.34 -1.18 0.13 0.42 -0.12
C9 -0.32 0.63 1.34 0.28 0.95 -1.65
C10 -0.59 -0.11 2.57 -0.02 -1.23 0.34
C11 0.72 0.62 2.44 -1.94 2.61 1.17
H12 -1.22 1.37 -3.32 0.89 -0.42 0.71
H13 1.51 0.25 -1.58 -0.04 -0.36 -0.18
H14 1.41 1.51 -0.36 0.30 0.23 0.23
H15 -0.89 -1.86 0.53 -1.06 -1.09 1.20
H16 0.73 -1.56 -2.06 1.11 0.89 -1.05
H17 -0.95 -2.26 -2.05 1.42 0.60 0.48
H18 -0.86 1.57 1.15 0.35 -0.42 0.41
H19 -1.33 0.26 3.23 -0.32 0.25 0.39
H20 -0.54 -1.20 2.52 0.00 0.33 0.05
H21 1.57 0.06 2.32 1.78 -1.11 -0.37
H22 0.81 1.57 3.02 0.08 -1.07 -0.58